Calculated proton affinities of C=C(C)c1ccc(NC(C)=O)cc1 (isolated molecules, 298.15 K, machine-learned potential, ±2 kJ/mol):

| ion formed | atom | proton affinity (kJ/mol) |
| --- | --- | --- |
| C=C(C)c1ccc(NC(C)=[OH+])cc1 | O | 904.7 |